Computed conformers (gas phase, atoms numbered as in the SMILES, hydrogens last, ±0.1 kcal/mol):

O=[N+]([O-])c1cccc(/C=C\CCl)c1:

| conformer | shape | energy above the lowest (kcal/mol) |
| --- | --- | --- |
| 1 | O1-N2-C4-C5 0°; C7-C8-C9-C10 -41°; C9-C10-C11-Cl12 104° | 0.00 |
| 2 | O1-N2-C4-C5 2°; C7-C8-C9-C10 143°; C9-C10-C11-Cl12 102° | 0.45 |
| 3 | O1-N2-C4-C5 0°; C7-C8-C9-C10 42°; C9-C10-C11-Cl12 132° | 1.18 |

O=C(O)c1cc(Br)no1:

| conformer | shape | energy above the lowest (kcal/mol) |
| --- | --- | --- |
| 1 | O1-C2-O3-H10 0°; O1-C2-C4-C5 0° | 0.00 |
| 2 | O1-C2-O3-H10 0°; O1-C2-C4-C5 180° | 0.34 |
| 3 | O1-C2-O3-H10 180°; O1-C2-C4-C5 0° | 1.91 |
| 4 | O1-C2-O3-H10 180°; O1-C2-C4-C5 180° | 6.64 |

11
O=C(O)c1cc(Br)no1 conformer 1, 0.00 kcal/mol
O 0.982 -2.129 0.659
C 0.749 -1.009 1.027
O 1.064 -0.517 2.230
C 0.071 -0.017 0.171
C -0.391 -0.143 -1.097
C -0.925 1.143 -1.354
Br -1.744 1.723 -2.915
N -0.796 1.961 -0.340
O -0.157 1.221 0.644
H 1.501 -1.230 2.712
H -0.355 -1.004 -1.737

11
O=C(O)c1cc(Br)no1 conformer 2, 0.34 kcal/mol
O -2.384 -0.434 -1.111
C -1.607 -0.396 -0.199
O -1.904 -0.714 1.073
C -0.192 0.006 -0.312
C 0.805 0.109 0.602
C 1.896 0.546 -0.189
Br 3.624 0.907 0.386
N 1.582 0.690 -1.452
O 0.243 0.344 -1.535
H -2.836 -0.967 1.082
H 0.773 -0.090 1.655

11
O=C(O)c1cc(Br)no1 conformer 3, 1.91 kcal/mol
O 1.176 0.477 -2.271
C 0.147 0.144 -1.759
O -0.955 -0.138 -2.467
C 0.010 0.018 -0.288
C 0.892 0.221 0.717
C 0.117 -0.073 1.868
Br 0.674 -0.008 3.637
N -1.114 -0.421 1.588
O -1.187 -0.364 0.200
H -1.677 -0.386 -1.877
H 1.918 0.528 0.652

11
O=C(O)c1cc(Br)no1 conformer 4, 6.64 kcal/mol
O -0.980 -1.723 -1.969
C -0.451 -1.506 -0.922
O -0.032 -2.501 -0.118
C -0.206 -0.132 -0.408
C 0.361 0.362 0.723
C 0.254 1.763 0.539
Br 0.829 3.090 1.701
N -0.322 2.079 -0.592
O -0.617 0.870 -1.200
H 0.371 -2.152 0.682
H 0.792 -0.150 1.564

C1CC[C@@H]2CC[C@@H]3CSCO[C@@H]3[C@@H]2CC1:

| conformer | shape | energy above the lowest (kcal/mol) |
| --- | --- | --- |
| 1 | differs in other angles | 0.00 |
| 2 | differs in other angles | 0.44 |
| 3 | differs in other angles | 1.93 |
| 4 | differs in other angles | 3.12 |
| 5 | C3 on C4 equatorial; C8 on C7 axial; O11 on C12 equatorial; C14 on C13 axial; C6 on C7 equatorial; C13 on C12 axial | 4.25 |